Conformers, calculated (gas phase, atoms numbered as in the SMILES, hydrogens last, ±0.004 eV):

**NCCC(O)(O)c1ccc([N+](=O)[O-])cc1**

conformer	shape	energy above the lowest (eV)
1	H16-N1-C2-C3 167°; N1-C2-C3-C4 -63°; C2-C3-C4-O5 62°; C3-C4-O5-H22 -37°; C3-C4-O6-H23 168°; hydrogen bond O5-H···N1 1.86 Å	0.000
2	H16-N1-C2-C3 -167°; N1-C2-C3-C4 67°; C2-C3-C4-O5 -57°; C3-C4-O5-H22 22°; C3-C4-O6-H23 168°; hydrogen bond O5-H···N1 1.85 Å	0.103
3	H16-N1-C2-C3 169°; N1-C2-C3-C4 -71°; C2-C3-C4-O5 170°; C3-C4-O5-H22 -169°; C3-C4-O6-H23 -10°; hydrogen bond O6-H···N1 1.86 Å	0.104

**CC(=O)O[C@@H]1O[C@@H]1CCl**

conformer	shape	energy above the lowest (eV)
1	C1-C2-O4-C5 178°; C2-O4-C5-O6 -98°; O6-C7-C8-Cl9 -165°	0.000
2	C1-C2-O4-C5 178°; C2-O4-C5-O6 -97°; O6-C7-C8-Cl9 82°	0.032
3	C1-C2-O4-C5 -179°; C2-O4-C5-O6 180°; O6-C7-C8-Cl9 -155°	0.032
4	C1-C2-O4-C5 178°; C2-O4-C5-O6 159°; O6-C7-C8-Cl9 82°	0.059
5	C1-C2-O4-C5 -178°; C2-O4-C5-O6 138°; O6-C7-C8-Cl9 -34°	0.166

**CC(=O)O[C@@H]1O[C@H]1CCl**

conformer	shape	energy above the lowest (eV)
1	C1-C2-O4-C5 178°; C2-O4-C5-O6 -95°; O6-C7-C8-Cl9 164°	0.000
2	C1-C2-O4-C5 176°; C2-O4-C5-O6 -97°; O6-C7-C8-Cl9 -81°	0.025
3	C1-C2-O4-C5 179°; C2-O4-C5-O6 158°; O6-C7-C8-Cl9 -81°	0.045
4	C1-C2-O4-C5 178°; C2-O4-C5-O6 178°; O6-C7-C8-Cl9 166°	0.056
5	C1-C2-O4-C5 -173°; C2-O4-C5-O6 56°; O6-C7-C8-Cl9 162°	0.141

**C=CCC(=O)CCC(=O)O**

conformer	shape	energy above the lowest (eV)
1	C1-C2-C3-C4 130°; C2-C3-C4-O5 15°; C3-C4-C6-C7 -159°; C4-C6-C7-C8 67°; C6-C7-C8-O9 8°	0.000
2	C1-C2-C3-C4 121°; C2-C3-C4-O5 106°; C3-C4-C6-C7 163°; C4-C6-C7-C8 -66°; C6-C7-C8-O9 -9°	0.010
3	C1-C2-C3-C4 -124°; C2-C3-C4-O5 3°; C3-C4-C6-C7 -147°; C4-C6-C7-C8 66°; C6-C7-C8-O9 2°	0.015
4	C1-C2-C3-C4 115°; C2-C3-C4-O5 93°; C3-C4-C6-C7 -178°; C4-C6-C7-C8 68°; C6-C7-C8-O9 18°	0.016
5	C1-C2-C3-C4 -128°; C2-C3-C4-O5 5°; C3-C4-C6-C7 -159°; C4-C6-C7-C8 67°; C6-C7-C8-O9 8°	0.016